Conformers, computed (gas phase, atoms numbered as in the SMILES, hydrogens last, ±0.4 kJ/mol)

C(=C/C1CC1)/CCc1ccccc1

conformer	shape	energy above the lowest (kJ/mol)
1	C1-C2-C3-C4 -150°; C2-C1-C6-C7 -97°; C1-C6-C7-C8 68°; C6-C7-C8-C9 -95°	0.00
2	C1-C2-C3-C4 159°; C2-C1-C6-C7 -115°; C1-C6-C7-C8 67°; C6-C7-C8-C9 -93°	6.96
3	C1-C2-C3-C4 -67°; C2-C1-C6-C7 -97°; C1-C6-C7-C8 69°; C6-C7-C8-C9 -95°	7.97
4	C1-C2-C3-C4 -128°; C2-C1-C6-C7 117°; C1-C6-C7-C8 -179°; C6-C7-C8-C9 -92°	11.67

C(=C\C1CC1)/CCc1ccccc1

conformer	shape	energy above the lowest (kJ/mol)
1	C1-C2-C3-C4 93°; C2-C1-C6-C7 112°; C1-C6-C7-C8 -62°; C6-C7-C8-C9 102°	0.00
2	C1-C2-C3-C4 96°; C2-C1-C6-C7 -107°; C1-C6-C7-C8 66°; C6-C7-C8-C9 75°	2.95

CCOCOCC(=O)OC

conformer	shape	energy above the lowest (kJ/mol)
1	C1-C2-O3-C4 180°; C2-O3-C4-O5 -69°; O3-C4-O5-C6 -66°; C4-O5-C6-C7 -76°; O5-C6-C7-O8 3°	0.00
2	C1-C2-O3-C4 85°; C2-O3-C4-O5 71°; O3-C4-O5-C6 65°; C4-O5-C6-C7 77°; O5-C6-C7-O8 -5°	4.11
3	C1-C2-O3-C4 96°; C2-O3-C4-O5 -69°; O3-C4-O5-C6 -67°; C4-O5-C6-C7 -78°; O5-C6-C7-O8 6°	4.48
4	C1-C2-O3-C4 88°; C2-O3-C4-O5 76°; O3-C4-O5-C6 61°; C4-O5-C6-C7 -90°; O5-C6-C7-O8 -17°	4.52
5	C1-C2-O3-C4 179°; C2-O3-C4-O5 -68°; O3-C4-O5-C6 -65°; C4-O5-C6-C7 179°; O5-C6-C7-O8 -4°	6.76

COCC[C@H](O)Cc1ccccc1

conformer	shape	energy above the lowest (kJ/mol)
1	C1-O2-C3-C4 179°; O2-C3-C4-C5 -55°; C3-C4-C5-O6 71°; C4-C5-O6-H22 -44°; C4-C5-C7-C8 -62°; hydrogen bond O6-H···O2 1.95 Å	0.00
2	C1-O2-C3-C4 -180°; O2-C3-C4-C5 -54°; C3-C4-C5-O6 72°; C4-C5-O6-H22 -47°; C4-C5-C7-C8 -60°; hydrogen bond O6-H···O2 1.97 Å	0.08
3	C1-O2-C3-C4 178°; O2-C3-C4-C5 -56°; C3-C4-C5-O6 73°; C4-C5-O6-H22 -45°; C4-C5-C7-C8 -165°; hydrogen bond O6-H···O2 1.97 Å	4.79
4	C1-O2-C3-C4 -176°; O2-C3-C4-C5 -46°; C3-C4-C5-O6 -46°; C4-C5-O6-H22 71°; C4-C5-C7-C8 -60°	5.03
5	C1-O2-C3-C4 -177°; O2-C3-C4-C5 -66°; C3-C4-C5-O6 -156°; C4-C5-O6-H22 -173°; C4-C5-C7-C8 179°	5.09

[C-]#[N+]CCC#C

conformer	shape	energy above the lowest (kJ/mol)
1	N2-C3-C4-C5 -180°	0.00
2	N2-C3-C4-C5 65°	3.35